# Calculated deprotonation enthalpies of CC(=O)C1CCSC1 (isolated molecules, 298.15 K, machine-learned potential, ±0.5 kcal/mol)

| ion formed | atom | deprotonation enthalpy (kcal/mol) |
| --- | --- | --- |
| [CH2-]C(=O)C1CCSC1 | C | 359.9 |